**Reaction enthalpies from bond strengths (computed, isolated molecules, 298.15 K, bond dissociation enthalpies in kcal/mol, ±0.5 kcal/mol)**

O=C(CCO)OCF + C → CCCO + O=COCF
Broken: C-C in O=C(CCO)OCF 96.0, C-H in C 104.7
Formed: C-C in CCCO 89.7, C-H in O=COCF 98.8
ΔH = 200.7 - 188.5 = 12.2 kcal/mol

COC1CN(C)CCO1 + OO → CN1CCOC(O)C1 + COO
Broken: C-O in COC1CN(C)CCO1 90.3, O-O in OO 50.1
Formed: C-O in CN1CCOC(O)C1 100.5, O-O in COO 44.1
ΔH = 140.4 - 144.6 = -4.2 kcal/mol